One bond to hydrogen stretched or pressed: calculated positions (Å) and forces (eV/Å, ±0.009); atoms in the order of the SMILES, hydrogens last

molecule        bond    relaxed length (Å)  length (Å)  force on H, away from its neighbour (eV/Å)  energy above the relaxed shape (eV)
O=C[C@H](Br)CO  C5–H10  1.091               1.200       -2.573                                      0.155

O=C[C@H](Br)CO

atom x y z Fx Fy Fz
O1 0.335 1.056 1.602 0.020 -0.018 -0.010
C2 1.069 0.475 0.839 0.001 0.011 0.021
C3 0.557 -0.283 -0.363 -0.051 0.154 -0.003
Br4 1.504 0.454 -1.897 -0.007 -0.017 0.010
C5 -0.943 -0.149 -0.554 -0.593 2.179 -0.113
O6 -1.621 -0.751 0.525 0.045 0.094 -0.111
H7 2.161 0.476 0.978 -0.011 -0.002 -0.002
H8 0.859 -1.327 -0.298 -0.012 -0.014 -0.005
H9 -1.242 -0.673 -1.458 -0.040 0.094 -0.015
H10 -1.226 1.011 -0.672 0.638 -2.484 0.216
H11 -1.478 -0.183 1.288 0.008 0.001 0.011